House of single atoms of F and Li, Li11F5, calculated

Start (Å):
F -3.74 0.01 -0.05
Li -2.13 0.10 0.01
Li -0.32 0.02 -0.04
Li 1.56 0.04 -0.07
Li 3.41 0.01 0.06
Li 3.87 1.36 0.01
Li 3.96 3.17 -0.00
Li 3.79 4.83 0.07
F 2.70 6.33 0.03
Li 1.46 7.52 -0.00
F 0.14 8.81 0.06
F -1.16 7.87 -0.10
Li -2.44 6.61 0.07
F -3.64 5.38 -0.14
Li -3.85 3.69 -0.17
Li -3.93 1.90 -0.06

Relaxed: Li11F5
Energy released: 512 kcal/mol, ±2%

Relaxed positions (Å):
F -3.49 -1.10 -0.66
Li -1.95 -1.71 -0.40
Li -0.54 0.83 1.21
Li -0.10 0.92 -1.23
Li 1.02 -1.47 0.16
Li 2.29 1.38 0.46
Li 0.79 4.12 0.16
Li 2.10 7.38 0.22
F 2.74 8.99 0.16
Li 1.16 9.53 0.01
F 0.22 8.08 0.04
F 1.53 5.71 0.23
Li -0.18 6.38 0.05
F -0.93 4.76 -0.03
Li -1.78 3.29 -0.16
Li -3.22 0.55 -0.53

Heated to 2200 K, 1.5 ps at each temperature: Li8F5 and Li3


Spiral of single atoms of Be and O, Be17O12

Start (Å):
Be (-0.50, 0.95, 0.03); O (-1.62, -0.08, 0.14); O (-1.29, -1.75, 0.02); Be (0.17, -2.63, -0.08); O (1.73, -2.11, 0.02); Be (2.98, -0.86, 0.04); O (3.30, 0.72, -0.05); Be (2.83, 2.20, -0.02); O (1.65, 3.44, -0.08); O (0.12, 4.10, 0.03); Be (-1.71, 3.88, 0.05); Be (-3.11, 3.22, 0.02); Be (-4.20, 1.86, 0.04); O (-4.76, 0.37, 0.07); O (-4.77, -1.34, 0.04); Be (-4.38, -2.86, 0.12); Be (-3.31, -4.38, 0.01); O (-1.97, -5.24, 0.04); O (-0.16, -5.57, -0.01); O (1.51, -5.68, -0.02); Be (3.00, -5.19, -0.05); Be (4.45, -4.23, 0.01); Be (5.54, -2.91, 0.03); Be (6.21, -1.31, 0.06); O (6.48, 0.36, -0.06); Be (6.35, 2.01, 0.02); Be (5.86, 3.53, -0.03); Be (4.86, 4.92, -0.01); Be (3.71, 6.13, -0.01)

Relaxed: Be16O10 and BeO2
Energy released: 1312 kcal/mol, ±2%

Heated to 2200 K, 1.5 ps at each temperature: Be17O12


Wheel of single atoms of H and N, H13N13

Start (Å):
H 2.73 1.01 -0.01
N 2.28 1.92 -0.00
H 1.54 2.64 0.10
N 0.47 3.00 -0.07
H -0.53 2.85 0.04
N -1.44 2.68 -0.01
H -2.31 1.94 0.05
N -2.81 0.96 -0.09
H -3.11 0.06 -0.16
N -2.85 -1.05 0.05
H -2.39 -1.79 0.02
N -1.54 -2.66 0.07
H -0.50 -2.97 -0.05
N 0.54 -2.94 0.02
H 1.54 -2.63 0.07
N 2.30 -1.93 -0.03
H 2.81 -1.05 -0.10
N -2.17 -0.01 -0.09
H -0.96 0.03 -0.04
N -0.09 -0.02 0.06
H 0.97 -0.07 -0.03
N 1.95 0.06 -0.02
H 0.07 -2.08 0.03
N 0.06 -1.04 0.01
H 0.05 1.08 -0.13
N -0.08 2.05 -0.04

Relaxed: H4N2, 2 H3N3, H3N and 2 N2 (nitrogen)
Energy released: 65.7 eV, ±2%

Relaxed positions (Å):
H 2.76 3.24 0.56
N 2.75 2.41 -0.01
H 2.02 2.53 -0.71
N -0.43 1.64 -0.53
H -0.53 4.04 -0.22
N -1.48 3.72 -0.36
H -2.08 4.03 0.40
N -3.13 0.14 -0.04
H -3.96 -0.42 0.17
N -2.22 -1.97 -0.05
H -1.28 -2.35 -0.20
N 0.63 -1.15 2.09
H -0.72 -4.66 0.14
N 0.04 -4.07 -0.16
H 0.77 -4.13 0.54
N 1.42 -1.92 2.06
H 2.89 0.50 0.50
N -2.15 -0.70 -0.17
H -1.27 -0.21 -0.39
N 0.70 -1.22 -1.58
H 1.41 1.11 0.75
N 2.40 1.31 0.85
H 0.42 -4.49 -1.00
N 1.34 -1.45 -2.44
H -2.36 1.85 -0.20
N -1.42 2.29 -0.33

Heated to 2200 K, 1.5 ps at each temperature: H4N2, H3N3, H3N, H2N, 3 N2 (nitrogen) and H